Isomers (computed, isolated molecules, 298.15 K):

**C7H12S (±1.5 kJ/mol)**

| isomer | relative enthalpy (kJ/mol) |
| --- | --- |
| C=C[C@@H](C)S/C=C\C | 0 |
| S[C@@H]1CC[C@H]1C1CC1 | 44 |

**C8H14O3 (±0.9 kJ/mol)**

| isomer | relative enthalpy (kJ/mol) |
| --- | --- |
| C=CC[C@@](O)(C[C@@H]1CO1)OC | 0 |
| C=CC[C@@](O)(C[C@H]1CO1)OC | 4 |

**C7H13F2NO4S (±1 kJ/mol)**

| isomer | relative enthalpy (kJ/mol) |
| --- | --- |
| NS(=O)(=O)[C@@](O)(F)[C@H](F)C1CCOCC1 | 0 |
| NS(=O)(=O)[C@@](O)(F)[C@@H](F)C1CCOCC1 | 18 |

**C9H16O2 (±0.9 kJ/mol)**

| isomer | relative enthalpy (kJ/mol) |
| --- | --- |
| C=C(CO/C=C/OC)C(C)C | 0 |
| C=C(CO/C=C\OC)C(C)C | 0 |

**C14H11Cl2N5 (±1.3 kJ/mol)**

| isomer | relative enthalpy (kJ/mol) |
| --- | --- |
| Cn1nnc([C@@H](Cl)/C=C/c2nccc3ncccc23)c1Cl | 0 |
| Cn1nnc([C@@H](Cl)/C=C\c2nccc3ncccc23)c1Cl | 2 |

**C12H19NO (±1 kJ/mol)**

| isomer | relative enthalpy (kJ/mol) |
| --- | --- |
| C=C[C@H](C[C@H](C=C)C(=C)C)NC(C)=O | 0 |
| C=C[C@@H](C[C@H](C=C)C(=C)C)NC(C)=O | 3 |

**C6H9NO3 (±0.8 kJ/mol)**

| isomer | relative enthalpy (kJ/mol) |
| --- | --- |
| NCC(=O)/C=C\[C@@H](O)C=O | 0 |
| NCC(=O)/C=C/[C@@H](O)C=O | 1 |

**C13H14N4 (±3 kJ/mol)**

| isomer | relative enthalpy (kJ/mol) |
| --- | --- |
| C(=N\[C@@]12CCC[C@@H]1N2)/c1cccc2nc[nH]c12 | 0 |
| c1cncc(C[C@@H]2CCc3ncnnc3C2)c1 | 28 |
| C(=N\c1ccccc1)/n1nc2c(n1)CCCC2 | 37 |